**Electron affinities of radicals (computed, isolated molecules, 298.15 K, ±0.5 kcal/mol)**

radical,anion,electron affinity (kcal/mol)
CN(C)CC=N[CH]C=O,CN(C)CC=N[CH-]C=O,47.0